# Bond lengths and angles, computed (isolated molecules, atoms numbered as in the SMILES, hydrogens last)

## NCC(O)(O)OC(F)(F)F

{"bond": "N1-C2", "length_angstrom": 1.458}
{"bond": "C2-C3", "length_angstrom": 1.516}
{"bond": "C3-O4", "length_angstrom": 1.369}
{"bond": "C3-O5", "length_angstrom": 1.364}
{"bond": "C3-O6", "length_angstrom": 1.468}
{"bond": "O6-C7", "length_angstrom": 1.339}
{"bond": "C7-F8", "length_angstrom": 1.341}
{"bond": "C7-F9", "length_angstrom": 1.333}
{"bond": "C7-F10", "length_angstrom": 1.326}

{"angle": "N1-C2-C3", "value_degrees": 107.6}
{"angle": "C2-C3-O4", "value_degrees": 112.2}
{"angle": "C2-C3-O5", "value_degrees": 109.7}
{"angle": "C2-C3-O6", "value_degrees": 103.4}
{"angle": "O4-C3-O5", "value_degrees": 110.8}
{"angle": "O4-C3-O6", "value_degrees": 110.4}
{"angle": "O5-C3-O6", "value_degrees": 110.2}
{"angle": "C3-O6-C7", "value_degrees": 118.8}
{"angle": "O6-C7-F8", "value_degrees": 113.1}
{"angle": "O6-C7-F9", "value_degrees": 113.0}
{"angle": "O6-C7-F10", "value_degrees": 108.3}
{"angle": "F8-C7-F9", "value_degrees": 107.0}
{"angle": "F8-C7-F10", "value_degrees": 107.8}
{"angle": "F9-C7-F10", "value_degrees": 107.4}

## COC(=O)NNc1nnno1

{"bond": "C1-O2", "length_angstrom": 1.434}
{"bond": "O2-C3", "length_angstrom": 1.332}
{"bond": "C3=O4", "length_angstrom": 1.202}
{"bond": "C3-N5", "length_angstrom": 1.388}
{"bond": "N5-N6", "length_angstrom": 1.385}
{"bond": "N6-C7", "length_angstrom": 1.363}
{"bond": "C7:N8", "length_angstrom": 1.305}
{"bond": "N8:N9", "length_angstrom": 1.369}
{"bond": "N9:N10", "length_angstrom": 1.240}
{"bond": "N10:O11", "length_angstrom": 1.465}
{"bond": "O11:C7", "length_angstrom": 1.312}

{"angle": "C1-O2-C3", "value_degrees": 113.8}
{"angle": "O2-C3-O4", "value_degrees": 126.6}
{"angle": "O2-C3-N5", "value_degrees": 109.4}
{"angle": "O4-C3-N5", "value_degrees": 123.9}
{"angle": "C3-N5-N6", "value_degrees": 116.5}
{"angle": "N5-N6-C7", "value_degrees": 116.7}
{"angle": "N6-C7-N8", "value_degrees": 126.0}
{"angle": "N6-C7-O11", "value_degrees": 119.0}
{"angle": "N8-C7-O11", "value_degrees": 114.8}
{"angle": "C7-N8-N9", "value_degrees": 102.9}
{"angle": "N8-N9-N10", "value_degrees": 113.8}
{"angle": "N9-N10-O11", "value_degrees": 106.1}
{"angle": "N10-O11-C7", "value_degrees": 102.3}

## O=C(S)Cc1ccco1

{"bond": "O1=C2", "length_angstrom": 1.201}
{"bond": "C2-S3", "length_angstrom": 1.786}
{"bond": "C2-C4", "length_angstrom": 1.523}
{"bond": "C4-C5", "length_angstrom": 1.480}
{"bond": "C5:C6", "length_angstrom": 1.357}
{"bond": "C6:C7", "length_angstrom": 1.432}
{"bond": "C7:C8", "length_angstrom": 1.354}
{"bond": "C8:O9", "length_angstrom": 1.359}
{"bond": "O9:C5", "length_angstrom": 1.363}

{"angle": "O1-C2-S3", "value_degrees": 123.3}
{"angle": "O1-C2-C4", "value_degrees": 122.7}
{"angle": "S3-C2-C4", "value_degrees": 114.0}
{"angle": "C2-C4-C5", "value_degrees": 114.7}
{"angle": "C4-C5-C6", "value_degrees": 133.6}
{"angle": "C4-C5-O9", "value_degrees": 116.2}
{"angle": "C6-C5-O9", "value_degrees": 110.1}
{"angle": "C5-C6-C7", "value_degrees": 106.4}
{"angle": "C6-C7-C8", "value_degrees": 105.9}
{"angle": "C7-C8-O9", "value_degrees": 110.7}
{"angle": "C8-O9-C5", "value_degrees": 106.9}

## C=C(C)CO/C=C/F

{"bond": "C1=C2", "length_angstrom": 1.333}
{"bond": "C2-C3", "length_angstrom": 1.497}
{"bond": "C2-C4", "length_angstrom": 1.496}
{"bond": "C4-O5", "length_angstrom": 1.424}
{"bond": "O5-C6", "length_angstrom": 1.353}
{"bond": "C6=C7", "length_angstrom": 1.332}
{"bond": "C7-F8", "length_angstrom": 1.350}

{"angle": "C1-C2-C3", "value_degrees": 123.4}
{"angle": "C1-C2-C4", "value_degrees": 120.3}
{"angle": "C3-C2-C4", "value_degrees": 116.3}
{"angle": "C2-C4-O5", "value_degrees": 108.5}
{"angle": "C4-O5-C6", "value_degrees": 115.3}
{"angle": "O5-C6-C7", "value_degrees": 126.7}
{"angle": "C6-C7-F8", "value_degrees": 118.7}

## CC(=O)O[C@@H]1CCC(=O)[C@H](C2CC2)C1

{"bond": "C1-C2", "length_angstrom": 1.499}
{"bond": "C2=O3", "length_angstrom": 1.204}
{"bond": "C2-O4", "length_angstrom": 1.348}
{"bond": "O4-C5", "length_angstrom": 1.440}
{"bond": "C5-C6", "length_angstrom": 1.514}
{"bond": "C6-C7", "length_angstrom": 1.531}
{"bond": "C7-C8", "length_angstrom": 1.514}
{"bond": "C8=O9", "length_angstrom": 1.210}
{"bond": "C8-C10", "length_angstrom": 1.522}
{"bond": "C10-C11", "length_angstrom": 1.501}
{"bond": "C11-C12", "length_angstrom": 1.497}
{"bond": "C12-C13", "length_angstrom": 1.506}
{"bond": "C10-C14", "length_angstrom": 1.536}
{"bond": "C14-C5", "length_angstrom": 1.518}
{"bond": "C13-C11", "length_angstrom": 1.502}

{"angle": "C1-C2-O3", "value_degrees": 125.4}
{"angle": "C1-C2-O4", "value_degrees": 110.9}
{"angle": "O3-C2-O4", "value_degrees": 123.7}
{"angle": "C2-O4-C5", "value_degrees": 115.9}
{"angle": "O4-C5-C6", "value_degrees": 106.8}
{"angle": "O4-C5-C14", "value_degrees": 110.2}
{"angle": "C6-C5-C14", "value_degrees": 111.6}
{"angle": "C5-C6-C7", "value_degrees": 110.1}
{"angle": "C6-C7-C8", "value_degrees": 110.5}
{"angle": "C7-C8-O9", "value_degrees": 122.3}
{"angle": "C7-C8-C10", "value_degrees": 114.7}
{"angle": "O9-C8-C10", "value_degrees": 122.9}
{"angle": "C8-C10-C11", "value_degrees": 112.6}
{"angle": "C8-C10-C14", "value_degrees": 108.7}

## CC(C)c1csc(S)n1

{"bond": "C1-C2", "length_angstrom": 1.527}
{"bond": "C2-C3", "length_angstrom": 1.527}
{"bond": "C2-C4", "length_angstrom": 1.499}
{"bond": "C4:C5", "length_angstrom": 1.361}
{"bond": "C5:S6", "length_angstrom": 1.720}
{"bond": "S6:C7", "length_angstrom": 1.729}
{"bond": "C7-S8", "length_angstrom": 1.751}
{"bond": "C7:N9", "length_angstrom": 1.298}
{"bond": "N9:C4", "length_angstrom": 1.382}

{"angle": "C1-C2-C3", "value_degrees": 110.8}
{"angle": "C1-C2-C4", "value_degrees": 110.5}
{"angle": "C3-C2-C4", "value_degrees": 110.6}
{"angle": "C2-C4-C5", "value_degrees": 126.1}
{"angle": "C2-C4-N9", "value_degrees": 119.0}
{"angle": "C5-C4-N9", "value_degrees": 114.9}
{"angle": "C4-C5-S6", "value_degrees": 110.5}
{"angle": "C5-S6-C7", "value_degrees": 88.7}
{"angle": "S6-C7-S8", "value_degrees": 119.9}
{"angle": "S6-C7-N9", "value_degrees": 115.4}
{"angle": "S8-C7-N9", "value_degrees": 124.8}
{"angle": "C7-N9-C4", "value_degrees": 110.6}